**Enthalpies of homolysis (computed, gas phase, 298.15 K, some bonds left out, from a machine-learned potential, ±1.8 kJ/mol)**

**C=C(C)CBS**

bond: radicals formed | enthalpy of homolysis (kJ/mol)
C-H: [CH]=C(C)CBS + [H] | 470
B-H: C=C(C)C[B]S + [H] | 433
C-C: C=[C]CBS + [CH3] | 416
C-C: C=[C]C + [CH2]BS | 379
C-H: [CH2]C(=C)CBS + [H] | 371
C-B: [CH2]C(=C)C + [BH]S | 367
S-H: C=C(C)CB[S] + [H] | 355
C-H: C=C(C)[CH]BS + [H] | 337

**C=C(C)CBc1ccncc1**

C-H: [CH]=C(C)CBc1ccncc1 + [H] | 470
C-H: C=C(C)CBc1[c]cncc1 + [H] | 468
C-H: C=C(C)CBc1c[c]ncc1 + [H] | 448
B-H: C=C(C)C[B]c1ccncc1 + [H] | 437
C-C: C=[C]CBc1ccncc1 + [CH3] | 411
C-B: [CH2]C(=C)C + [BH]c1ccncc1 | 383
C-C: C=[C]C + [CH2]Bc1ccncc1 | 379
C-H: [CH2]C(=C)CBc1ccncc1 + [H] | 373
C-H: C=C(C)[CH]Bc1ccncc1 + [H] | 335

**C=CBCN**

C-B: [CH]=C + [BH]CN | 486
C-H: [CH]=CBCN + [H] | 453
B-H: C=C[B]CN + [H] | 439
N-H: C=CBC[NH] + [H] | 412
C-H: C=[C]BCN + [H] | 404
C-N: [CH2]BC=C + [NH2] | 316
C-H: C=CB[CH]N + [H] | 292

**C=CBCc1ccc(C)cc1**

C-B: [CH]=C + [BH]Cc1ccc(C)cc1 | 485
C-H: C=CBCc1[c]cc(C)cc1 + [H] | 471
C-H: C=CBCc1c[c]c(C)cc1 + [H] | 470
C-H: [CH]=CBCc1ccc(C)cc1 + [H] | 454
B-H: C=C[B]Cc1ccc(C)cc1 + [H] | 438
C-C: C=CBCc1cc[c]cc1 + [CH3] | 432
C-H: C=[C]BCc1ccc(C)cc1 + [H] | 403
C-C: [CH2]BC=C + Cc1cc[c]cc1 | 397
C-H: [CH2]c1ccc(CBC=C)cc1 + [H] | 372
C-H: C=CB[CH]c1ccc(C)cc1 + [H] | 334

**C=CCBC**

C-H: [CH]=CCBC + [H] | 465
C-H: C=[C]CBC + [H] | 447
B-H: C=CC[B]C + [H] | 435
C-H: [CH2]BCC=C + [H] | 399
C-C: [CH]=C + [CH2]BC | 389
C-B: [CH2]C=C + [BH]C | 369
C-H: C=C[CH]BC + [H] | 330